Computed bond dissociation enthalpies (isolated molecules, 298.15 K, some bonds left out, machine-learned potential, ±2 kJ/mol)

**CS(=O)(=O)c1cccc(NCCl)c1**

bond: radicals formed; bond dissociation enthalpy (kJ/mol)
C-S: [CH3] (methyl radical) + O=[S](=O)c1cccc(NCCl)c1; 301.9
C-N: CS(=O)(=O)c1cccc([NH])c1 + [CH2]Cl; 320.1
C-Cl: [CH2]Nc1cccc(S(C)(=O)=O)c1 + [Cl] (chlorine atom); 328.6
C-S: C[S](=O)=O + ClCNc1c[c]ccc1; 349.7
N-H: CS(=O)(=O)c1cccc([N]CCl)c1 + [H] (hydrogen atom); 391.8
C-H: CS(=O)(=O)c1cccc(N[CH]Cl)c1 + [H] (hydrogen atom); 399.2
C-N: CS(=O)(=O)c1c[c]ccc1 + [NH]CCl; 434.4
C-H: [CH2]S(=O)(=O)c1cccc(NCCl)c1 + [H] (hydrogen atom); 436.7
C-H: CS(=O)(=O)c1c[c]cc(NCCl)c1 + [H] (hydrogen atom); 473.5
C-H: CS(=O)(=O)c1cc[c]c(NCCl)c1 + [H] (hydrogen atom); 474.7
C-H: CS(=O)(=O)c1[c]c(NCCl)ccc1 + [H] (hydrogen atom); 478.0
C-H: CS(=O)(=O)c1[c]ccc(NCCl)c1 + [H] (hydrogen atom); 484.1

**COC1CCCC(C(F)(F)F)N1**

C-O: [CH3] (methyl radical) + [O]C1CCCC(C(F)(F)F)N1; 347.0
C-O: C[O] (methoxy radical) + FC(F)(F)C1CCC[CH]N1; 349.8
C-H: COC1CCC[C](C(F)(F)F)N1 + [H] (hydrogen atom); 384.2
C-H: CO[C]1CCCC(C(F)(F)F)N1 + [H] (hydrogen atom); 389.4
C-C: COC1CCC[CH]N1 + F[C](F)F; 394.7
C-H: [CH2]OC1CCCC(C(F)(F)F)N1 + [H] (hydrogen atom); 395.2
N-H: COC1CCCC(C(F)(F)F)[N]1 + [H] (hydrogen atom); 399.7
C-H: COC1C[CH]CC(C(F)(F)F)N1 + [H] (hydrogen atom); 414.8
C-H: COC1[CH]CCC(C(F)(F)F)N1 + [H] (hydrogen atom); 418.2
C-F: COC1CCCC([C](F)F)N1 + [F] (fluorine atom); 530.2